**Computed acidities (isolated molecules, 298.15 K, ±2 kJ/mol)**

COC(=O)c1cscc1N:

ion formed: atom, deprotonation enthalpy (kJ/mol)
COC(=O)c1cscc1[NH-]: N, 1535.0

COC(=O)c1cscc1NC(C)=O:

COC(=O)c1cscc1[N-]C(C)=O: N, 1473.5
[CH2-]C(=O)Nc1cscc1C(=O)OC: C, 1544.8